Conformers, computed (isolated molecules, atoms numbered as in the SMILES, hydrogens last, from a machine-learned potential, ±0.4 kJ/mol):

**CS(=O)(=O)[C@@H]1[C@@H](F)[C@@H](Cl)CC[C@@]1(O)Oc1cc[nH]n1**

conformer: shape | energy above the lowest (kJ/mol)
1: C1-S2-C5-C6 -48°; C11-C12-O13-H30 -173°; C11-C12-O14-C15 64°; C12-O14-C15-C16 180°; S2 on C5 equatorial; F7 on C6 equatorial; Cl9 on C8 axial; O13 on C12 axial; O14 on C12 equatorial; hydrogen bond O13-H···O3 1.89 Å | 0.00
2: C1-S2-C5-C6 -154°; C11-C12-O13-H30 -173°; C11-C12-O14-C15 -53°; C12-O14-C15-C16 -56°; S2 on C5 equatorial; F7 on C6 equatorial; Cl9 on C8 axial; O13 on C12 axial; O14 on C12 equatorial; hydrogen bond O13-H···O4 1.79 Å | 1.35
3: C1-S2-C5-C6 -87°; C11-C12-O13-H30 67°; C11-C12-O14-C15 -78°; C12-O14-C15-C16 -178°; S2 on C5 equatorial; F7 on C6 equatorial; Cl9 on C8 axial; O13 on C12 axial; O14 on C12 equatorial; hydrogen bond O13-H···N19 1.93 Å | 6.17
4: C1-S2-C5-C6 151°; C11-C12-O13-H30 62°; C11-C12-O14-C15 -70°; C12-O14-C15-C16 169°; S2 on C5 equatorial; F7 on C6 equatorial; Cl9 on C8 axial; O13 on C12 axial; O14 on C12 equatorial; hydrogen bond O13-H···N19 1.97 Å | 6.64
5: C1-S2-C5-C6 171°; C11-C12-O13-H30 62°; C11-C12-O14-C15 -69°; C12-O14-C15-C16 167°; hydrogen bond O13-H···N19 1.96 Å | 11.42

**CS(=O)(=O)[C@@H]1[C@@H](F)[C@@H](Cl)CC[C@]1(O)Oc1cc[nH]n1**

1: C1-S2-C5-C6 -85°; C11-C12-O13-H30 172°; C11-C12-O14-C15 55°; C12-O14-C15-C16 69°; S2 on C5 equatorial; F7 on C6 equatorial; Cl9 on C8 axial; O13 on C12 equatorial; O14 on C12 axial; hydrogen bond O13-H···O3 1.84 Å | 0.00
2: C1-S2-C5-C6 -86°; C11-C12-O13-H30 173°; C11-C12-O14-C15 71°; C12-O14-C15-C16 100°; S2 on C5 equatorial; F7 on C6 equatorial; Cl9 on C8 axial; O13 on C12 equatorial; O14 on C12 axial; hydrogen bond O13-H···O3 1.84 Å | 0.35
3: C1-S2-C5-C6 38°; C11-C12-O13-H30 170°; C11-C12-O14-C15 53°; C12-O14-C15-C16 61°; S2 on C5 equatorial; F7 on C6 equatorial; Cl9 on C8 axial; O13 on C12 equatorial; O14 on C12 axial; hydrogen bond O13-H···O4 1.80 Å | 2.04
4: C1-S2-C5-C6 -83°; C11-C12-O13-H30 157°; C11-C12-O14-C15 -174°; C12-O14-C15-C16 -66°; S2 on C5 equatorial; F7 on C6 equatorial; Cl9 on C8 axial; O13 on C12 equatorial; O14 on C12 axial; hydrogen bond O13-H···O3 1.81 Å | 14.72

**CS(=O)(=O)[C@@H]1[C@@H](F)[C@H](Cl)CC[C@@]1(O)Oc1cc[nH]n1**

1: C1-S2-C5-C6 -43°; C11-C12-O13-H30 -173°; C11-C12-O14-C15 64°; C12-O14-C15-C16 -180°; S2 on C5 equatorial; F7 on C6 equatorial; Cl9 on C8 equatorial; O13 on C12 axial; O14 on C12 equatorial; hydrogen bond O13-H···O4 1.87 Å | 0.00
2: C1-S2-C5-C6 -162°; C11-C12-O13-H30 -168°; C11-C12-O14-C15 51°; C12-O14-C15-C16 -149°; S2 on C5 equatorial; F7 on C6 equatorial; Cl9 on C8 equatorial; O13 on C12 axial; O14 on C12 equatorial; hydrogen bond O13-H···O4 1.80 Å | 3.63
3: C1-S2-C5-C6 -33°; C11-C12-O13-H30 -172°; C11-C12-O14-C15 -56°; C12-O14-C15-C16 -81°; S2 on C5 equatorial; F7 on C6 equatorial; Cl9 on C8 equatorial; O13 on C12 axial; O14 on C12 equatorial; hydrogen bond O13-H···O4 1.82 Å | 8.26
4: C1-S2-C5-C6 149°; C11-C12-O13-H30 61°; C11-C12-O14-C15 -71°; C12-O14-C15-C16 172°; S2 on C5 equatorial; F7 on C6 equatorial; Cl9 on C8 equatorial; O13 on C12 axial; O14 on C12 equatorial; hydrogen bond O13-H···N19 1.97 Å | 9.29

**CS(=O)(=O)[C@@H]1[C@@H](F)[C@@H](F)N[C@]1(/C=N/O)C(F)(F)F**

1: C1-S2-C5-C6 -69°; N10-C11-C12-N13 -3°; C12-N13-O14-H27 -180°; N10-C11-C15-F16 177° | 0.00
2: C1-S2-C5-C6 53°; N10-C11-C12-N13 -6°; C12-N13-O14-H27 -179°; N10-C11-C15-F16 -63° | 11.45
3: C1-S2-C5-C6 -74°; N10-C11-C12-N13 105°; C12-N13-O14-H27 -177°; N10-C11-C15-F16 -61° | 14.66